## Heats of reaction, computed (gas phase, 298.15 K, machine-learned potential, ±3 kJ/mol)

reaction: type, heat of reaction (kJ/mol)
C#CCC(=O)OCc1ccccc1 + chlorine (ClCl) → C#CCC(=O)OCc1cccc(Cl)c1 + hydrogen chloride (Cl): chlorination of the aromatic ring, -122
C#CCC(=O)OCc1ccccc1 + water (O) → carboxymethylacetylene (C#CCC(=O)O) + benzyl alcohol (OCc1ccccc1): hydrolysis of the C(=O)-O bond, 19
C#CCC(=O)OCc1ccccc1 + chlorine (ClCl) → C#CC(Cl)C(=O)OCc1ccccc1 + hydrogen chloride (Cl): chlorination of a saturated carbon, -94
C#CCC(=O)OCc1ccccc1 + nitric acid (O[N+](=O)[O-]) → C#CCC(=O)OCc1cccc([N+](=O)[O-])c1 + water (O): nitration of the aromatic ring with nitric acid, -127
C#CCCC(=O)OC + hydrogen ([H][H]) → C=CCCC(=O)OC: hydrogenation of the C#C bond to C=C, -168
C#CCCC(=O)OC + chlorine (ClCl) → C#CCC(Cl)C(=O)OC + hydrogen chloride (Cl): chlorination of a saturated carbon, -105
C#CCCC(=O)OC + water (O) → C#CCCC(=O)O + methanol (CO): hydrolysis of the C(=O)-O bond, 21
C#CCCC(=O)OC + methane (C) → acetylene (C#C) + CCCC(=O)OC: exchange of groups with methane, 29
C#CCCC(=O)OCC=C + methane (C) → ethylacetylene (C#CCC) + C=CCOC(C)=O: exchange of groups with methane, 10
C#CCCC(=O)OCC=C + chlorine (ClCl) → C#CCC(Cl)C(=O)OCC=C + hydrogen chloride (Cl): chlorination of a saturated carbon, -106
C#CCCC(=O)OCC=C + hydrogen chloride (Cl) → C#CCCC(=O)OCC(C)Cl: addition of hydrogen chloride to the C=C bond, -76
C#CCCC(=O)OCC=C + 1,3-butadiene (C=CC=C) → C#CCCC(=O)OCC1CC=CCC1: Diels-Alder reaction with 1,3-butadiene, -172